Calculated positions (Å), relaxed molecules. Atoms in the order of the SMILES, hydrogens last

atom  x (Å)   y (Å)   z (Å)
C1    0.834   -2.896  -2.517
C2    0.342   -1.934  -1.537
C3    -0.072  -1.125  -0.744
C4    -0.574  -0.170  0.241
C5    -0.638  -0.778  1.633
C6    -1.226  0.168   2.650
F7    -2.541  0.462   2.307
O8    0.311   0.966   0.339
C9    0.181   1.892   -0.638
C10   1.178   2.996   -0.455
O11   -0.628  1.816   -1.523
H12   1.676   -2.479  -3.068
H13   1.164   -3.812  -2.031
H14   0.053   -3.147  -3.231
H15   -1.555  0.190   -0.064
H16   -1.240  -1.685  1.585
H17   0.368   -1.060  1.946
H18   -1.238  -0.283  3.642
H19   -0.679  1.108   2.684
H20   0.996   3.770   -1.191
H21   1.104   3.404   0.551
H22   2.183   2.595   -0.577

SMILES: CC#C[C@@H](CCF)OC(C)=O

atom  x (Å)   y (Å)   z (Å)
O1    1.595   0.218   -1.627
C2    0.986   1.226   -1.349
O3    1.241   2.381   -1.979
C4    -0.098  1.412   -0.329
C5    -0.593  0.270   0.509
C6    -0.269  -1.025  0.582
O7    0.651   -1.731  -0.107
C8    -0.950  -1.962  1.534
F9    -1.916  -1.330  2.289
H10   1.943   2.199   -2.616
H11   -0.934  1.856   -0.875
H12   0.254   2.219   0.321
H13   -1.378  0.562   1.192
H14   1.104   -1.134  -0.730
H15   -1.425  -2.767  0.973
H16   -0.212  -2.392  2.212

SMILES: O=C(O)C/C=C(\O)CF

atom  x (Å)   y (Å)   z (Å)
C1    2.328   -0.168  0.905
C2    1.763   0.760   0.139
C3    0.296   1.105   0.143
N4    -0.499  0.271   1.016
C5    -0.945  -0.959  0.634
C6    -0.540  -1.665  -0.439
C7    -1.147  -2.985  -0.666
N8    -0.690  -3.644  -1.776
O9    -2.013  -3.470  0.046
C10   0.119   2.548   0.552
C11   -0.892  3.390   -0.082
O12   0.493   3.502   -0.432
H13   3.392   -0.351  0.858
H14   1.740   -0.767  1.585
H15   2.360   1.350   -0.548
H16   -0.080  1.014   -0.883
H17   -1.037  0.738   1.722
H18   -1.691  -1.407  1.279
H19   0.222   -1.301  -1.113
H20   -0.973  -4.601  -1.876
H21   0.159   -3.352  -2.222
H22   0.450   2.789   1.557
H23   -1.523  2.962   -0.851
H24   -1.293  4.242   0.450

SMILES: C=C[C@@H](N/C=C/C(N)=O)[C@@H]1CO1

atom  x (Å)   y (Å)   z (Å)
C1    -1.395  -1.506  0.655
C2    0.048   -1.631  1.025
O3    0.551   -2.497  1.666
O4    0.915   -0.629  0.576
N5    0.280   0.352   -0.162
C6    1.123   1.219   -0.532
N7    0.617   2.336   -1.328
O8    -0.567  2.392   -1.590
O9    1.478   3.139   -1.664
H10   -1.807  -0.574  1.033
H11   -1.512  -1.491  -0.425
H12   -1.914  -2.356  1.083
H13   2.185   1.245   -0.335

SMILES: CC(=O)O/N=C/[N+](=O)[O-]

atom  x (Å)   y (Å)   z (Å)
O1    0.122   -2.414  0.673
C2    0.022   -1.092  0.398
C3    -0.466  -0.257  1.405
C4    -0.568  1.090   1.124
N5    -0.230  1.644   -0.050
C6    0.228   0.825   -0.978
O7    0.576   1.363   -2.165
C8    0.380   -0.553  -0.824
H9    0.463   -2.872  -0.099
H10   -0.749  -0.662  2.363
H11   -0.942  1.772   1.875
H12   0.401   2.307   -2.086
H13   0.762   -1.154  -1.636

SMILES: Oc1ccnc(O)c1

atom  x (Å)   y (Å)   z (Å)
C1    2.524   -0.554  -2.908
S2    0.767   -0.341  -2.515
B3    0.759   0.349   -0.889
C4    -0.594  0.747   -0.205
C5    -0.683  0.316   1.265
C6    -0.624  -1.202  1.383
C7    -1.950  0.853   1.919
H8    3.094   -0.666  -1.991
H9    2.631   -1.445  -3.518
H10   2.883   0.307   -3.465
H11   1.806   0.504   -0.335
H12   -0.656  1.842   -0.254
H13   -1.465  0.371   -0.750
H14   0.181   0.735   1.790
H15   0.299   -1.601  0.959
H16   -0.682  -1.521  2.424
H17   -1.458  -1.655  0.844
H18   -2.005  0.567   2.970
H19   -2.834  0.454   1.416
H20   -1.994  1.941   1.859

SMILES: CSBCC(C)C